Geometry, calculated (isolated molecules, Å, at the energy minimum)

15
C4H7NS3
H 1.781 1.497 -1.352
S 1.412 1.028 1.921
N 0.155 -2.151 0.533
C 0.509 -0.453 2.488
C 0.313 -1.419 1.415
C 0.876 0.972 -1.058
C -1.487 -0.123 -1.894
H -2.279 -0.117 -2.638
H -1.910 0.089 -0.915
H -0.999 -1.094 -1.883
H 1.089 -0.077 -0.874
H -0.454 -0.160 2.898
S -0.320 1.164 -2.376
S 0.199 1.740 0.455
H 1.114 -0.895 3.280

Structure: CSCSSCC#N